# Conformers (computed, gas phase, atoms numbered as in the SMILES, hydrogens last, from a machine-learned potential, ±0.004 eV)

## C[S@](=O)[C@H]1C[N@@]1C(F)(F)F

| conformer | shape | energy above the lowest (eV) |
| --- | --- | --- |
| 1 | C1-S2-C4-C5 -152°; C5-N6-C7-F8 157° | 0.000 |
| 2 | C1-S2-C4-C5 120°; C5-N6-C7-F8 -89° | 0.060 |
| 3 | C1-S2-C4-C5 96°; C5-N6-C7-F8 -121° | 0.099 |

## C[S@](=O)[C@@H]1C[N@@]1C(F)(F)F

| conformer | shape | energy above the lowest (eV) |
| --- | --- | --- |
| 1 | C1-S2-C4-C5 127°; C5-N6-C7-F8 -88° | 0.000 |
| 2 | C1-S2-C4-C5 -91°; C5-N6-C7-F8 -85° | 0.099 |

## C=CC/C=C/c1cccc(OC)c1

| conformer | shape | energy above the lowest (eV) |
| --- | --- | --- |
| 1 | C1-C2-C3-C4 -117°; C2-C3-C4-C5 -117°; C4-C5-C6-C7 172°; C9-C10-O11-C12 -180° | 0.000 |
| 2 | C1-C2-C3-C4 117°; C2-C3-C4-C5 117°; C4-C5-C6-C7 10°; C9-C10-O11-C12 -1° | 0.007 |
| 3 | C1-C2-C3-C4 118°; C2-C3-C4-C5 118°; C4-C5-C6-C7 -4°; C9-C10-O11-C12 0° | 0.007 |
| 4 | C1-C2-C3-C4 117°; C2-C3-C4-C5 117°; C4-C5-C6-C7 -168°; C9-C10-O11-C12 1° | 0.011 |
| 5 | C1-C2-C3-C4 -117°; C2-C3-C4-C5 -119°; C4-C5-C6-C7 -20°; C9-C10-O11-C12 179° | 0.015 |

## C=CC/C=C\c1cccc(OC)c1

| conformer | shape | energy above the lowest (eV) |
| --- | --- | --- |
| 1 | C1-C2-C3-C4 10°; C2-C3-C4-C5 -103°; C4-C5-C6-C7 -144°; C9-C10-O11-C12 -179° | 0.000 |
| 2 | C1-C2-C3-C4 -10°; C2-C3-C4-C5 105°; C4-C5-C6-C7 -39°; C9-C10-O11-C12 -180° | 0.028 |
| 3 | C1-C2-C3-C4 9°; C2-C3-C4-C5 -104°; C4-C5-C6-C7 -143°; C9-C10-O11-C12 1° | 0.030 |
| 4 | C1-C2-C3-C4 10°; C2-C3-C4-C5 -105°; C4-C5-C6-C7 39°; C9-C10-O11-C12 -1° | 0.032 |

## COc1ccc(N2C[C@H]2C)cc1

| conformer | shape | energy above the lowest (eV) |
| --- | --- | --- |
| 1 | C1-O2-C3-C4 178°; C5-C6-N7-C8 129° | 0.000 |
| 2 | C1-O2-C3-C4 1°; C5-C6-N7-C8 127° | 0.001 |
| 3 | C1-O2-C3-C4 0°; C5-C6-N7-C8 -145° | 0.108 |
| 4 | C1-O2-C3-C4 -180°; C5-C6-N7-C8 -146° | 0.114 |

## CP(C)c1cc(Sc2ncc(C(=O)O)n2B(O)O)sc1C(F)(F)F

| conformer | shape | energy above the lowest (eV) |
| --- | --- | --- |
| 1 | C1-P2-C4-C5 -22°; C5-C6-S7-C8 -101°; C6-S7-C8-N9 -112°; C10-C11-C12-O13 165°; C11-C12-O14-H33 177°; hydrogen bond O18-H···O13 1.68 Å | 0.000 |
| 2 | C1-P2-C4-C5 -53°; C5-C6-S7-C8 89°; C6-S7-C8-N9 -95°; C10-C11-C12-O13 -180°; C11-C12-O14-H33 -180°; hydrogen bond O18-H···O13 1.63 Å | 0.058 |
| 3 | C1-P2-C4-C5 83°; C5-C6-S7-C8 97°; C6-S7-C8-N9 -6°; C10-C11-C12-O13 -11°; C11-C12-O14-H33 -179° | 0.152 |
| 4 | C1-P2-C4-C5 -20°; C5-C6-S7-C8 -72°; C6-S7-C8-N9 -79°; C10-C11-C12-O13 179°; C11-C12-O14-H33 180° | 0.308 |